**Tautomeric equilibria (computed, isolated molecules, 298.15 K, ±0.6 kcal/mol)**

tautomer A                  tautomer B                  ΔH (A to B) (kcal/mol)  ΔG (A to B) (kcal/mol)
O=C(CCl)OCc1ccccc1          OC(=CCl)OCc1ccccc1          22.8                    23.3
O=C(CC(O)OC(F)(F)F)CC1CO1   OC(=CC(O)OC(F)(F)F)CC1CO1   9.7                     9.9
O=C(CC(O)OC(F)(F)F)CC1CO1   OC(=CC1CO1)CC(O)OC(F)(F)F   5.4                     6.0
CC(=O)c1ccc(C(C)(C)C)nc1    C=C(O)c1ccc(C(C)(C)C)nc1    11.6                    12.0
CS(=O)(=O)C1CN(C(N)=O)CCO1  CS(=O)(=O)C1CN(C(=N)O)CCO1  17.4                    16.8